Reaction thermochemistry, calculated (isolated molecules, 298.15 K, ±0.4 to 0.8 kcal/mol)

| reaction | type | heat of reaction (kcal/mol) | Gibbs energy of reaction (kcal/mol) |
| --- | --- | --- | --- |
| O=C(C[N+](=O)[O-])NO + O (water) → NO (hydroxylamine) + O=C(O)C[N+](=O)[O-] | hydrolysis of the C(=O)-N bond | 4.6 | 3.0 |
| O=C(C[N+](=O)[O-])NO + C (methane) → CC(=O)NO + C[N+](=O)[O-] (nitromethane) | exchange of groups with methane | -1.3 | -4.2 |
| O=C(C[N+](=O)[O-])NO + ClCl (chlorine) → O=C(NO)C(Cl)[N+](=O)[O-] + Cl (hydrogen chloride) | chlorination of a saturated carbon | -21.0 | -20.5 |
| O=C(C[N+](=O)[O-])NO + 3 [H][H] (hydrogen) → NCC(=O)NO + 2 O (water) | reduction of the nitro group with hydrogen | -109.5 | -105.9 |
| O=C(C[N+](=O)[O-])NO + C (methane) → CC[N+](=O)[O-] + O=CNO | exchange of groups with methane | 3.9 | 1.7 |
| O=C(C[SiH3])NO + C (methane) → CC(=O)NO + C[SiH3] | exchange of groups with methane | 1.0 | -0.3 |
| O=C(C[SiH3])NO + ClCl (chlorine) → O=C(NO)C([SiH3])Cl + Cl (hydrogen chloride) | chlorination of a saturated carbon | -25.4 | -24.8 |
| O=C(C[SiH3])NO + C (methane) → CC[SiH3] + O=CNO | exchange of groups with methane | 11.4 | 9.5 |
| O=C(C[SiH3])NO + O (water) → NO (hydroxylamine) + O=C(O)C[SiH3] | hydrolysis of the C(=O)-N bond | 3.4 | 2.1 |
| O=C(Cc1ccco1)NO + C (methane) → CCc1ccco1 (2-ethylfuran) + O=CNO | exchange of groups with methane | 9.3 | 7.0 |
| O=C(Cc1ccco1)NO + ClCl (chlorine) → O=C(Cc1cc(Cl)co1)NO + Cl (hydrogen chloride) | chlorination of the aromatic ring | -25.5 | -24.8 |
| O=C(Cc1ccco1)NO + C (methane) → CC(=O)NO + Cc1ccco1 (2-methylfuran) | exchange of groups with methane | 1.7 | -0.9 |
| O=C(Cc1ccco1)NO + O[N+](=O)[O-] (nitric acid) → O=C(Cc1occc1[N+](=O)[O-])NO + O (water) | nitration of the aromatic ring with nitric acid | -28.4 | -26.4 |
| O=C(Cc1ccco1)NO + O[N+](=O)[O-] (nitric acid) → O=C(Cc1ccc([N+](=O)[O-])o1)NO + O (water) | nitration of the aromatic ring with nitric acid | -24.2 | -22.8 |
| O=C(Cc1ccco1)NO + ClCl (chlorine) → O=C(NO)C(Cl)c1ccco1 + Cl (hydrogen chloride) | chlorination of a saturated carbon | -24.6 | -24.1 |
| O=C(Cc1ccco1)NO + O (water) → NO (hydroxylamine) + O=C(O)Cc1ccco1 (2-carboxymethylfuran) | hydrolysis of the C(=O)-N bond | 4.5 | 2.9 |
| O=C(Cc1ccco1)NO + ClCl (chlorine) → O=C(Cc1occc1Cl)NO + Cl (hydrogen chloride) | chlorination of the aromatic ring | -25.5 | -24.9 |
| O=CCC(=O)NO + C#N (hydrogen cyanide) → N#CC(O)CC(=O)NO | addition of hydrogen cyanide to the carbonyl group | -14.3 | -2.9 |
| O=CCC(=O)NO + O (water) → O=C(CC(O)O)NO | hydration of the carbonyl group | -10.2 | 1.7 |
| O=CCC(=O)NO + C (methane) → CCC=O (propanal) + O=CNO | exchange of groups with methane | 8.7 | 6.6 |
| O=CCC(=O)NO + CN (methylamine) → CN=CCC(=O)NO + O (water) | imine formation with methylamine | -7.0 | -5.5 |
| O=CCC(=O)NO + OO (hydrogen peroxide) → O=C(O)CC(=O)NO + O (water) | oxidation of the C(=O)-H group with hydrogen peroxide | -88.5 | -87.1 |
| O=CCC(=O)NO + ClCl (chlorine) → O=CC(Cl)C(=O)NO + Cl (hydrogen chloride) | chlorination of a saturated carbon | -23.3 | -23.0 |
| O=CCC(=O)NO + NO (hydroxylamine) → O=C(CC=NO)NO + O (water) | oxime formation | -13.3 | -11.4 |
| O=CCC(=O)NO + CO (methanol) → COC(O)CC(=O)NO | addition of methanol to the carbonyl group | -12.7 | 0.0 |
| CC(=O)OCC(=O)O + ClCl (chlorine) → CC(=O)OC(Cl)C(=O)O + Cl (hydrogen chloride) | chlorination of a saturated carbon | -24.4 | -23.8 |
| CC(=O)OCC(=O)O + CN (methylamine) → CNC(=O)COC(C)=O + O (water) | condensation of the acid with methylamine | -7.9 | -7.7 |
| CC(=O)OCC(=O)O + CO (methanol) → COC(=O)COC(C)=O + O (water) | esterification with methanol | -5.2 | -3.9 |
| CC(=O)OCC(=O)O + C (methane) → CC(=O)O (acetic acid) + COC(C)=O (methyl acetate) | exchange of groups with methane | 1.4 | -1.4 |
| CC(=O)OCC(=O)O + O (water) → CC(=O)O (acetic acid) + O=C(O)CO | hydrolysis of the C(=O)-O bond | 1.3 | -0.1 |
| CC(=O)OCC(=O)O + ClCl (chlorine) → O=C(O)COC(=O)CCl + Cl (hydrogen chloride) | chlorination of a saturated carbon | -22.7 | -21.7 |
| CC(=O)OCC(=O)O → COC(C)=O (methyl acetate) + O=C=O (carbon dioxide) | loss of carbon dioxide | -7.7 | -18.5 |
| CP(C)CC(=O)O + ClCl (chlorine) → CP(CCl)CC(=O)O + Cl (hydrogen chloride) | chlorination of a saturated carbon | -26.3 | -25.8 |
| CP(C)CC(=O)O + C (methane) → CC(=O)O (acetic acid) + CP(C)C | exchange of groups with methane | 2.4 | 0.1 |
| CP(C)CC(=O)O + C (methane) → CCP(C)C + O=CO (formic acid) | exchange of groups with methane | 11.1 | 8.7 |
| CP(C)CC(=O)O + CN (methylamine) → CNC(=O)CP(C)C + O (water) | condensation of the acid with methylamine | -6.3 | -6.0 |
| CP(C)CC(=O)O + ClCl (chlorine) → CP(C)C(Cl)C(=O)O + Cl (hydrogen chloride) | chlorination of a saturated carbon | -24.1 | -23.7 |
| CP(C)CC(=O)O + CO (methanol) → COC(=O)CP(C)C + O (water) | esterification with methanol | -5.1 | -3.9 |
| CP(C)CC(=O)O → CP(C)C + O=C=O (carbon dioxide) | loss of carbon dioxide | -6.7 | -16.9 |
| CS(=O)(=O)CC(=O)O + C (methane) → CC(=O)O (acetic acid) + CS(C)(=O)=O (dimethyl sulfone) | exchange of groups with methane | -1.5 | -3.7 |
| CS(=O)(=O)CC(=O)O + ClCl (chlorine) → CS(=O)(=O)C(Cl)C(=O)O + Cl (hydrogen chloride) | chlorination of a saturated carbon | -21.7 | -21.1 |
| CS(=O)(=O)CC(=O)O + CN (methylamine) → CNC(=O)CS(C)(=O)=O + O (water) | condensation of the acid with methylamine | -10.7 | -10.0 |
| CS(=O)(=O)CC(=O)O + CO (methanol) → COC(=O)CS(C)(=O)=O + O (water) | esterification with methanol | -5.9 | -4.7 |
| CS(=O)(=O)CC(=O)O + C (methane) → CCS(C)(=O)=O + O=CO (formic acid) | exchange of groups with methane | 5.2 | 3.1 |
| CS(=O)(=O)CC(=O)O + ClCl (chlorine) → O=C(O)CS(=O)(=O)CCl + Cl (hydrogen chloride) | chlorination of a saturated carbon | -22.9 | -22.2 |
| CS(=O)(=O)CC(=O)O → CS(C)(=O)=O (dimethyl sulfone) + O=C=O (carbon dioxide) | loss of carbon dioxide | -10.6 | -20.8 |
| CS(=O)CC(=O)O + C (methane) → CCS(C)=O + O=CO (formic acid) | exchange of groups with methane | 8.8 | 6.1 |
| CS(=O)CC(=O)O + ClCl (chlorine) → CS(=O)C(Cl)C(=O)O + Cl (hydrogen chloride) | chlorination of a saturated carbon | -23.6 | -23.0 |
| CS(=O)CC(=O)O + C (methane) → CC(=O)O (acetic acid) + CS(C)=O (dimethyl sulfoxide) | exchange of groups with methane | 2.2 | -1.1 |
| CS(=O)CC(=O)O + CN (methylamine) → CNC(=O)CS(C)=O + O (water) | condensation of the acid with methylamine | -9.5 | -9.2 |
| CS(=O)CC(=O)O + ClCl (chlorine) → O=C(O)CS(=O)CCl + Cl (hydrogen chloride) | chlorination of a saturated carbon | -22.0 | -21.8 |
| CS(=O)CC(=O)O + CO (methanol) → COC(=O)CS(C)=O + O (water) | esterification with methanol | -2.8 | -2.3 |
| CS(=O)CC(=O)O → CS(C)=O (dimethyl sulfoxide) + O=C=O (carbon dioxide) | loss of carbon dioxide | -6.9 | -18.2 |
| C[Si](C)(C)CC(=O)O + ClCl (chlorine) → C[Si](C)(C)C(Cl)C(=O)O + Cl (hydrogen chloride) | chlorination of a saturated carbon | -23.6 | -23.0 |
| C[Si](C)(C)CC(=O)O + ClCl (chlorine) → C[Si](C)(CCl)CC(=O)O + Cl (hydrogen chloride) | chlorination of a saturated carbon | -25.4 | -25.0 |
| C[Si](C)(C)CC(=O)O + CN (methylamine) → CNC(=O)C[Si](C)(C)C + O (water) | condensation of the acid with methylamine | -5.9 | -5.5 |
| C[Si](C)(C)CC(=O)O → C[Si](C)(C)C + O=C=O (carbon dioxide) | loss of carbon dioxide | -5.8 | -15.0 |
| C[Si](C)(C)CC(=O)O + C (methane) → CC(=O)O (acetic acid) + C[Si](C)(C)C | exchange of groups with methane | 3.3 | 2.1 |
| C[Si](C)(C)CC(=O)O + CO (methanol) → COC(=O)C[Si](C)(C)C + O (water) | esterification with methanol | -4.9 | -3.6 |
| C[Si](C)(C)CC(=O)O + C (methane) → CC[Si](C)(C)C + O=CO (formic acid) | exchange of groups with methane | 13.8 | 11.6 |
| N#CCC(=O)O + CN (methylamine) → CNC(=O)CC#N + O (water) | condensation of the acid with methylamine | -10.5 | -9.9 |
| N#CCC(=O)O → CC#N (acetonitrile) + O=C=O (carbon dioxide) | loss of carbon dioxide | -13.1 | -22.5 |
| N#CCC(=O)O + C (methane) → CCC#N + O=CO (formic acid) | exchange of groups with methane | 4.0 | 2.4 |
| N#CCC(=O)O + C (methane) → C#N (hydrogen cyanide) + CCC(=O)O (propionic acid) | exchange of groups with methane | 3.9 | 3.5 |
| N#CCC(=O)O + CO (methanol) → COC(=O)CC#N + O (water) | esterification with methanol | -5.5 | -4.3 |
| N#CCC(=O)O + O (water) → NC(=O)CC(=O)O | addition of water to the C≡N bond | -22.1 | -10.6 |
| N#CCC(=O)O + ClCl (chlorine) → N#CC(Cl)C(=O)O + Cl (hydrogen chloride) | chlorination of a saturated carbon | -18.8 | -18.2 |
| N#Cc1ccc(CC(=O)O)cc1 + O[N+](=O)[O-] (nitric acid) → N#Cc1ccc(CC(=O)O)c([N+](=O)[O-])c1 + O (water) | nitration of the aromatic ring with nitric acid | -26.8 | -24.7 |
| N#Cc1ccc(CC(=O)O)cc1 + O[N+](=O)[O-] (nitric acid) → N#Cc1ccc(CC(=O)O)cc1[N+](=O)[O-] + O (water) | nitration of the aromatic ring with nitric acid | -23.5 | -21.8 |
| N#Cc1ccc(CC(=O)O)cc1 + C (methane) → CCc1ccc(C#N)cc1 + O=CO (formic acid) | exchange of groups with methane | 7.5 | 5.5 |
| N#Cc1ccc(CC(=O)O)cc1 + CO (methanol) → COC(=O)Cc1ccc(C#N)cc1 + O (water) | esterification with methanol | -5.4 | -4.0 |
| N#Cc1ccc(CC(=O)O)cc1 + ClCl (chlorine) → N#Cc1ccc(CC(=O)O)c(Cl)c1 + Cl (hydrogen chloride) | chlorination of the aromatic ring | -28.9 | -28.1 |
| N#Cc1ccc(CC(=O)O)cc1 + O (water) → NC(=O)c1ccc(CC(=O)O)cc1 | addition of water to the C≡N bond | -17.7 | -6.3 |
| N#Cc1ccc(CC(=O)O)cc1 + ClCl (chlorine) → N#Cc1ccc(C(Cl)C(=O)O)cc1 + Cl (hydrogen chloride) | chlorination of a saturated carbon | -24.2 | -23.5 |
| N#Cc1ccc(CC(=O)O)cc1 → Cc1ccc(C#N)cc1 + O=C=O (carbon dioxide) | loss of carbon dioxide | -9.0 | -20.1 |
| NCC(=O)O (glycine) + C (methane) → CC(=O)O (acetic acid) + CN (methylamine) | exchange of groups with methane | 4.3 | 2.3 |
| NCC(=O)O (glycine) + ClCl (chlorine) → NC(Cl)C(=O)O + Cl (hydrogen chloride) | chlorination of a saturated carbon | -30.4 | -29.3 |
| NCC(=O)O (glycine) + CN (methylamine) → CNC(=O)CN + O (water) | condensation of the acid with methylamine | -7.7 | -6.9 |
| NCC(=O)O (glycine) → CN (methylamine) + O=C=O (carbon dioxide) | loss of carbon dioxide | -4.8 | -14.8 |
| NCC(=O)O (glycine) + C (methane) → CCN (ethylamine) + O=CO (formic acid) | exchange of groups with methane | 9.8 | 8.4 |
| NCC(=O)O (glycine) + CO (methanol) → COC(=O)CN + O (water) | esterification with methanol | -4.8 | -3.7 |